Computed bond lengths and angles (isolated molecules, atoms numbered as in the SMILES, hydrogens last)

O=CC/C=C\C(=O)CS:

bond: length (Å)
O1=C2: 1.207
C2-C3: 1.504
C3-C4: 1.493
C4=C5: 1.340
C5-C6: 1.476
C6=O7: 1.218
C6-C8: 1.512
C8-S9: 1.815

angle: value (degrees)
O1-C2-C3: 124.9
C2-C3-C4: 113.4
C3-C4-C5: 126.2
C4-C5-C6: 124.1
C5-C6-O7: 123.3
C5-C6-C8: 116.6
O7-C6-C8: 120.1
C6-C8-S9: 109.5

O=CC/C=C\C(=O)C[N+](=O)[O-]:

bond: length (Å)
O1=C2: 1.206
C2-C3: 1.506
C3-C4: 1.492
C4=C5: 1.342
C5-C6: 1.470
C6=O7: 1.214
C6-C8: 1.529
C8-N9: 1.486
N9=O10: 1.221
N9-O11: 1.222

angle: value (degrees)
O1-C2-C3: 124.6
C2-C3-C4: 113.2
C3-C4-C5: 126.4
C4-C5-C6: 123.3
C5-C6-O7: 124.3
C5-C6-C8: 118.3
O7-C6-C8: 117.4
C6-C8-N9: 111.8
C8-N9-O10: 116.4
C8-N9-O11: 117.9
O10-N9-O11: 125.6

O=CC/C=C/C(=O)Cc1ccccc1:

bond: length (Å)
O1=C2: 1.206
C2-C3: 1.508
C3-C4: 1.491
C4=C5: 1.336
C5-C6: 1.479
C6=O7: 1.217
C6-C8: 1.518
C8-C9: 1.511
C9:C10: 1.393
C10:C11: 1.391
C11:C12: 1.389
C12:C13: 1.392
C13:C14: 1.389
C14:C9: 1.396

angle: value (degrees)
O1-C2-C3: 124.2
C2-C3-C4: 113.3
C3-C4-C5: 123.7
C4-C5-C6: 124.4
C5-C6-O7: 119.7
C5-C6-C8: 119.6
O7-C6-C8: 120.6
C6-C8-C9: 111.2
C8-C9-C10: 121.0
C8-C9-C14: 120.0
C10-C9-C14: 118.9
C9-C10-C11: 120.7
C10-C11-C12: 120.1
C11-C12-C13: 119.6

C#C/C(O)=C/C(=O)CC1CCC1:

bond: length (Å)
C1#C2: 1.205
C2-C3: 1.431
C3-O4: 1.327
C3=C5: 1.362
C5-C6: 1.449
C6=O7: 1.237
C6-C8: 1.508
C8-C9: 1.509
C9-C10: 1.545
C10-C11: 1.545
C11-C12: 1.545
C12-C9: 1.545

angle: value (degrees)
C1-C2-C3: 179.4
C2-C3-O4: 114.8
C2-C3-C5: 121.7
O4-C3-C5: 123.5
C3-C5-C6: 120.4
C5-C6-O7: 121.4
C5-C6-C8: 117.9
O7-C6-C8: 120.7
C6-C8-C9: 113.7
C8-C9-C10: 118.6
C8-C9-C12: 118.2
C10-C9-C12: 88.2
C9-C10-C11: 88.2
C10-C11-C12: 88.2

C#C/C(O)=C\C(=O)CC1CCC1:

bond: length (Å)
C1#C2: 1.207
C2-C3: 1.427
C3-O4: 1.360
C3=C5: 1.345
C5-C6: 1.473
C6=O7: 1.217
C6-C8: 1.515
C8-C9: 1.508
C9-C10: 1.545
C10-C11: 1.545
C11-C12: 1.545
C12-C9: 1.544

angle: value (degrees)
C1-C2-C3: 171.9
C2-C3-O4: 115.2
C2-C3-C5: 126.0
O4-C3-C5: 118.8
C3-C5-C6: 123.9
C5-C6-O7: 123.2
C5-C6-C8: 115.0
O7-C6-C8: 121.8
C6-C8-C9: 113.5
C8-C9-C10: 118.4
C8-C9-C12: 118.9
C10-C9-C12: 88.1
C9-C10-C11: 88.2
C10-C11-C12: 88.1

C#C/C(O)=C\C(=O)CCC#N:

bond: length (Å)
C1#C2: 1.207
C2-C3: 1.428
C3-O4: 1.360
C3=C5: 1.347
C5-C6: 1.467
C6=O7: 1.219
C6-C8: 1.514
C8-C9: 1.525
C9-C10: 1.462
C10#N11: 1.156

angle: value (degrees)
C1-C2-C3: 174.3
C2-C3-O4: 114.9
C2-C3-C5: 127.3
O4-C3-C5: 117.9
C3-C5-C6: 128.6
C5-C6-O7: 118.8
C5-C6-C8: 121.2
O7-C6-C8: 120.0
C6-C8-C9: 110.8
C8-C9-C10: 110.5
C9-C10-N11: 178.2